Conformers (calculated, isolated molecules, atoms numbered as in the SMILES, hydrogens last, ±0.4 kJ/mol):

CN(CP(C)C)C(=O)CCCO

conformer	shape	relative energy (kJ/mol)
1	C1-N2-C3-P4 -73°; N2-C3-P4-C5 -179°; C1-N2-C7-O8 178°; N2-C7-C9-C10 -91°; C7-C9-C10-C11 -67°; hydrogen bond O12-H···O8 1.95 Å	0.00
2	C1-N2-C3-P4 75°; N2-C3-P4-C5 80°; C1-N2-C7-O8 -3°; N2-C7-C9-C10 -91°; C7-C9-C10-C11 -64°; hydrogen bond O12-H···O8 1.96 Å	2.49
3	C1-N2-C3-P4 -67°; N2-C3-P4-C5 -166°; C1-N2-C7-O8 -2°; N2-C7-C9-C10 -90°; C7-C9-C10-C11 -46°; hydrogen bond O12-H···O8 2.04 Å	2.65
4	C1-N2-C3-P4 -72°; N2-C3-P4-C5 -77°; C1-N2-C7-O8 3°; N2-C7-C9-C10 -176°; C7-C9-C10-C11 69°; hydrogen bond O12-H···O8 1.83 Å	3.86
5	C1-N2-C3-P4 -107°; N2-C3-P4-C5 68°; C1-N2-C7-O8 0°; N2-C7-C9-C10 -104°; C7-C9-C10-C11 -48°; hydrogen bond O12-H···O8 2.00 Å	4.72

CC(=O)OCSSCC#N

conformer	shape	relative energy (kJ/mol)
1	C1-C2-O4-C5 -178°; C2-O4-C5-S6 76°; O4-C5-S6-S7 80°; C5-S6-S7-C8 93°; S6-S7-C8-C9 -64°	0.00
2	C1-C2-O4-C5 178°; C2-O4-C5-S6 -86°; O4-C5-S6-S7 117°; C5-S6-S7-C8 -90°; S6-S7-C8-C9 -55°	0.27
3	C1-C2-O4-C5 -178°; C2-O4-C5-S6 178°; O4-C5-S6-S7 -77°; C5-S6-S7-C8 87°; S6-S7-C8-C9 -94°	1.72
4	C1-C2-O4-C5 175°; C2-O4-C5-S6 -101°; O4-C5-S6-S7 51°; C5-S6-S7-C8 77°; S6-S7-C8-C9 58°	1.77
5	C1-C2-O4-C5 -174°; C2-O4-C5-S6 100°; O4-C5-S6-S7 -48°; C5-S6-S7-C8 -78°; S6-S7-C8-C9 -173°	4.10

c1ccc(OCO[SiH2]c2ccncc2)cc1

conformer	shape	relative energy (kJ/mol)
1	C3-C4-O5-C6 -1°; C4-O5-C6-O7 -70°; O5-C6-O7-Si8 -50°; C6-O7-Si8-C9 72°; O7-Si8-C9-C10 61°	0.00
2	C3-C4-O5-C6 -165°; C4-O5-C6-O7 -78°; O5-C6-O7-Si8 -46°; C6-O7-Si8-C9 83°; O7-Si8-C9-C10 -92°	2.95
3	C3-C4-O5-C6 11°; C4-O5-C6-O7 -76°; O5-C6-O7-Si8 -43°; C6-O7-Si8-C9 -47°; O7-Si8-C9-C10 -91°	5.88
4	C3-C4-O5-C6 7°; C4-O5-C6-O7 -73°; O5-C6-O7-Si8 -45°; C6-O7-Si8-C9 -172°; O7-Si8-C9-C10 -50°	11.11

C[S@](=O)[C@H](Cl)CF

conformer	shape	relative energy (kJ/mol)
1	C1-S2-C4-Cl5 -70°; S2-C4-C6-F7 62°	0.00
2	C1-S2-C4-Cl5 -166°; S2-C4-C6-F7 -78°	4.46
3	C1-S2-C4-Cl5 63°; S2-C4-C6-F7 -50°	9.75
4	C1-S2-C4-Cl5 -72°; S2-C4-C6-F7 -83°	11.79

C=NC(=O)CC(C)C

conformer	shape	relative energy (kJ/mol)
1	C1-N2-C3-O4 54°; N2-C3-C5-C6 168°; C3-C5-C6-C7 169°	0.00
2	C1-N2-C3-O4 52°; N2-C3-C5-C6 -70°; C3-C5-C6-C7 178°	1.95
3	C1-N2-C3-O4 62°; N2-C3-C5-C6 -124°; C3-C5-C6-C7 64°	2.71
4	C1-N2-C3-O4 54°; N2-C3-C5-C6 176°; C3-C5-C6-C7 65°	5.53

O[SiH2]CCc1ccccc1

conformer	shape	relative energy (kJ/mol)
1	H11-O1-Si2-C3 -57°; O1-Si2-C3-C4 75°; Si2-C3-C4-C5 -56°; C3-C4-C5-C6 -74°	0.00
2	H11-O1-Si2-C3 78°; O1-Si2-C3-C4 -40°; Si2-C3-C4-C5 -52°; C3-C4-C5-C6 -62°	6.85
3	H11-O1-Si2-C3 -74°; O1-Si2-C3-C4 -47°; Si2-C3-C4-C5 -61°; C3-C4-C5-C6 99°	8.11
4	H11-O1-Si2-C3 78°; O1-Si2-C3-C4 60°; Si2-C3-C4-C5 -180°; C3-C4-C5-C6 -87°	8.37
5	H11-O1-Si2-C3 96°; O1-Si2-C3-C4 164°; Si2-C3-C4-C5 58°; C3-C4-C5-C6 -103°	9.81